Calculated electron affinities of radicals (isolated molecules, 298.15 K, machine-learned potential, ±2 kJ/mol):

radical,anion,electron affinity (kJ/mol)
CO[C](N)C(=O)NCc1ccncc1,CO[C-](N)C(=O)NCc1ccncc1,118
COC([NH])C(=O)NCc1ccncc1,COC([NH-])C(=O)NCc1ccncc1,200
COC(N)C(=O)[N]Cc1ccncc1,COC(N)C(=O)[N-]Cc1ccncc1,327